# Geometry, computed (isolated molecules, Å, at the energy minimum)

31
C10H16O5
H 0.800 0.779 -1.622
H -2.530 -1.940 -1.752
C 3.369 1.030 -0.712
H 0.750 2.723 0.765
H 1.359 0.627 2.078
C 2.285 0.583 1.503
H -0.017 0.611 -0.089
C 1.671 2.609 0.192
H -4.673 1.051 0.905
H 2.453 3.186 0.686
C 2.078 1.139 0.096
C -3.673 -0.337 0.162
C -3.568 -1.837 0.147
C -2.418 -2.290 -0.729
H 4.159 1.607 -0.229
H -4.517 -2.243 -0.202
C 0.926 0.407 -0.599
H -3.434 -2.170 1.175
H 2.620 -0.452 1.476
C -1.109 -1.787 -0.185
O -0.893 -1.535 0.972
O -0.174 -1.671 -1.150
H -2.366 -3.379 -0.754
H 3.700 -0.002 -0.795
H 3.039 1.171 2.028
O -2.954 0.416 -0.444
H 3.231 1.432 -1.718
O -4.683 0.087 0.942
H 1.510 3.037 -0.799
O 2.009 -1.772 -0.622
C 1.051 -1.081 -0.727
SMILES: CC(C)(C)CC(=O)OC(=O)CCC(=O)O

33
C9H16N2O4S2
C -0.404 -0.286 1.748
C -0.033 -0.184 -0.777
C 1.093 -0.421 2.058
H 1.550 0.567 2.158
H -1.767 0.510 0.308
H 1.906 0.741 -0.497
S -0.558 2.301 -2.068
H 2.293 -1.403 3.580
H -0.839 0.312 2.556
C -0.355 0.528 -2.064
O 0.560 -2.410 3.360
N -0.443 0.004 -3.225
N -1.071 -1.584 1.803
H 1.939 -0.706 -1.516
C 1.249 -1.177 3.374
H -1.378 2.300 -4.279
C -0.540 2.759 -3.768
H -1.261 -3.212 3.079
H -0.407 -1.200 -0.907
O -0.232 -1.373 -3.191
C 1.493 -0.259 -0.629
H -0.699 -2.181 1.072
C -0.688 0.457 0.449
H -0.643 3.843 -3.746
H 0.860 -0.541 4.181
H -1.269 -1.604 3.853
S 1.964 -1.323 0.748
O -1.850 2.603 -1.528
H -0.352 -1.623 -4.110
C -0.818 -2.221 3.068
O 0.615 2.835 -1.438
H -0.321 1.479 0.560
H 0.407 2.470 -4.212
SMILES: CS(=O)(=O)/C(=N/O)[C@H]1CS[C@@H]2COCN[C@@H]2C1